Bond lengths and angles (computed, gas phase, atoms numbered as in the SMILES, hydrogens last)

**COC(=O)[C@@]1(C(C)=O)N[C@H]([C@@H](F)n2cnnn2)C[C@H]1/C=N/O**

bond,length (Å)
C1-O2,1.437
O2-C3,1.335
C3=O4,1.203
C3-C5,1.518
C5-C6,1.550
C6-C7,1.503
C6=O8,1.207
C5-N9,1.461
N9-C10,1.463
C10-C11,1.512
C11-F12,1.375
C11-N13,1.439
N13:C14,1.344
C14:N15,1.309
N15:N16,1.364
N16:N17,1.285
C10-C18,1.527
C18-C19,1.527
C19-C20,1.498
C20=N21,1.273
N21-O22,1.398
C19-C5,1.549
N17:N13,1.350

angle,value (degrees)
C1-O2-C3,114.7
O2-C3-O4,124.6
O2-C3-C5,110.7
O4-C3-C5,124.7
C3-C5-C6,108.9
C3-C5-N9,110.2
C3-C5-C19,113.0
C6-C5-N9,107.5
C6-C5-C19,110.8
N9-C5-C19,106.2
C5-C6-C7,115.7
C5-C6-O8,121.1
C7-C6-O8,123.2
C5-N9-C10,109.6

**COC(=O)[C@]1([C@@H](C)O)C[C@@H](S[C@@]2(Cl)CCc3n[nH]nc32)C1**

bond,length (Å)
C1-O2,1.433
O2-C3,1.338
C3=O4,1.211
C3-C5,1.507
C5-C6,1.527
C6-C7,1.520
C6-O8,1.415
C5-C9,1.552
C9-C10,1.544
C10-S11,1.796
S11-C12,1.791
C12-Cl13,1.823
C12-C14,1.555
C14-C15,1.553
C15-C16,1.491
C16:N17,1.327
N17:N18,1.334
N18:N19,1.332
N19:C20,1.328
C10-C21,1.542
C21-C5,1.562
C20-C12,1.488
C20:C16,1.389

angle,value (degrees)
C1-O2-C3,114.9
O2-C3-O4,122.5
O2-C3-C5,112.6
O4-C3-C5,124.8
C3-C5-C6,111.7
C3-C5-C9,114.8
C3-C5-C21,109.6
C6-C5-C9,115.5
C6-C5-C21,115.0
C9-C5-C21,88.3
C5-C6-C7,112.4
C5-C6-O8,111.6
C7-C6-O8,112.1
C5-C9-C10,89.4

**COC(=O)[C@]1([C@@H](C)O)C[C@@H](S[C@]2(Cl)CCc3n[nH]nc32)C1**

bond,length (Å)
C1-O2,1.433
O2-C3,1.339
C3=O4,1.211
C3-C5,1.511
C5-C6,1.532
C6-C7,1.514
C6-O8,1.420
C5-C9,1.560
C9-C10,1.542
C10-S11,1.794
S11-C12,1.805
C12-Cl13,1.799
C12-C14,1.557
C14-C15,1.553
C15-C16,1.491
C16:N17,1.327
N17:N18,1.335
N18:N19,1.333
N19:C20,1.327
C10-C21,1.544
C21-C5,1.558
C20-C12,1.488
C20:C16,1.389

angle,value (degrees)
C1-O2-C3,114.9
O2-C3-O4,122.5
O2-C3-C5,112.4
O4-C3-C5,125.1
C3-C5-C6,109.0
C3-C5-C9,110.3
C3-C5-C21,112.2
C6-C5-C9,116.7
C6-C5-C21,118.7
C9-C5-C21,88.5
C5-C6-C7,114.9
C5-C6-O8,109.7
C7-C6-O8,106.4
C5-C9-C10,89.4

**COC(=O)[C@@]1(C(F)(F)F)CCN[C@@H]2CCSC[C@@H]21**

bond,length (Å)
C1-O2,1.434
O2-C3,1.334
C3=O4,1.204
C3-C5,1.538
C5-C6,1.527
C6-F7,1.333
C6-F8,1.342
C6-F9,1.342
C5-C10,1.544
C10-C11,1.520
C11-N12,1.467
N12-C13,1.468
C13-C14,1.526
C14-C15,1.519
C15-S16,1.806
S16-C17,1.808
C17-C18,1.533
C18-C5,1.570
C18-C13,1.533

angle,value (degrees)
C1-O2-C3,114.7
O2-C3-O4,123.5
O2-C3-C5,111.9
O4-C3-C5,124.6
C3-C5-C6,108.7
C3-C5-C10,108.8
C3-C5-C18,105.9
C6-C5-C10,108.7
C6-C5-C18,113.0
C10-C5-C18,111.6
C5-C6-F7,114.5
C5-C6-F8,110.9
C5-C6-F9,110.5
F7-C6-F8,106.7

**COC(=O)[C@@]1(C(F)(F)F)CCN[C@H]2CCSC[C@H]21**

bond,length (Å)
C1-O2,1.434
O2-C3,1.336
C3=O4,1.202
C3-C5,1.535
C5-C6,1.538
C6-F7,1.333
C6-F8,1.343
C6-F9,1.340
C5-C10,1.538
C10-C11,1.523
C11-N12,1.459
N12-C13,1.460
C13-C14,1.526
C14-C15,1.519
C15-S16,1.804
S16-C17,1.804
C17-C18,1.531
C18-C5,1.555
C18-C13,1.537

angle,value (degrees)
C1-O2-C3,114.5
O2-C3-O4,123.9
O2-C3-C5,111.3
O4-C3-C5,124.7
C3-C5-C6,105.9
C3-C5-C10,108.2
C3-C5-C18,109.2
C6-C5-C10,110.4
C6-C5-C18,111.7
C10-C5-C18,111.3
C5-C6-F7,113.5
C5-C6-F8,110.1
C5-C6-F9,112.8
F7-C6-F8,107.3